One bond to hydrogen stretched or pressed, calculated positions (Å) and forces (kcal/mol/Å, ±0.2). Atoms in the order of the SMILES, hydrogens last

molecule                             bond    relaxed length (Å)  length (Å)  force on H, away from its neighbour (kcal/mol/Å)  energy above the relaxed shape (kcal/mol)
C=C[C@H](CO)C[C@@H](C=C)c1ccncc1     C6–H24  1.093               0.962       143.3                                             8.2
C#CCC[C@](N)(O)COC                   N6–H16  1.011               0.932       105.8                                             3.9
CC(N)(N)O                            O5–H13  0.962               0.885       120.0                                             4.2
C=C[C@H](NC(C)=O)O/C=C\SC            C1–H14  1.080               1.296       -97.3                                             12.9
O=[N+]([O-])c1ccc(/C=C/C(F)(F)F)cc1  C9–H19  1.079               0.994       90.4                                              3.6
C=C(/C=C/CCl)OC(C)=O                 C4–H14  1.082               1.297       -96.9                                             12.8

## C=C[C@H](CO)C[C@@H](C=C)c1ccncc1

atom  x (Å)   y (Å)   z (Å)   Fx (kcal/mol/Å)  Fy (kcal/mol/Å)  Fz (kcal/mol/Å)
C1    2.244   1.454   1.350   0.3              0.0              0.0
C2    0.949   1.770   1.365   -0.4             -0.2             0.3
C3    0.044   1.677   0.174   1.0              -0.7             -2.6
C4    -0.562  3.040   -0.160  0.5              -0.4             -0.2
O5    -1.365  3.569   0.885   -0.2             -0.4             0.4
C6    -1.063  0.640   0.394   69.0             -30.0            -112.8
C7    -0.548  -0.798  0.546   1.2              -1.3             -3.0
C8    -1.692  -1.736  0.814   0.6              0.6              0.3
C9    -1.852  -2.410  1.951   -0.9             -0.4             -0.2
C10   0.230   -1.243  -0.672  -0.4             -0.3             0.4
C11   1.541   -1.690  -0.565  0.8              -0.2             -0.1
C12   2.225   -2.089  -1.709  -0.8             0.3              -0.8
N13   1.696   -2.071  -2.935  0.1              -0.1             0.3
C14   0.433   -1.646  -3.032  0.3              0.0              1.1
C15   -0.330  -1.228  -1.949  0.1              0.0              -0.4
H16   2.724   1.096   0.448   -0.2             0.1              0.1
H17   2.857   1.550   2.236   -0.1             0.0              -0.1
H18   0.493   2.130   2.281   0.2              -0.1             -0.2
H19   0.638   1.375   -0.695  0.3              0.5              0.2
H20   0.235   3.766   -0.314  -0.2             0.0              0.0
H21   -1.138  2.963   -1.087  0.1              0.2              0.0
H22   -2.184  3.072   0.919   -0.2             0.2              -0.1
H23   -1.769  0.683   -0.442  1.2              -0.6             -1.9
H24   -1.556  0.857   1.191   -73.1            32.5             118.9
H25   0.128   -0.829  1.402   0.0              0.1              0.2
H26   -2.421  -1.846  0.017   -0.1             -0.1             -0.1
H27   -2.699  -3.064  2.102   0.5              0.2              0.0
H28   -1.137  -2.324  2.759   0.1              0.1              0.2
H29   2.032   -1.725  0.398   -0.1             0.1              0.2
H30   3.247   -2.436  -1.638  0.2              0.0              0.0
H31   0.010   -1.639  -4.028  0.0              -0.1             -0.2
H32   -1.346  -0.896  -2.112  0.0              0.1              0.1

## C#CCC[C@](N)(O)COC

atom  x (Å)   y (Å)   z (Å)   Fx (kcal/mol/Å)  Fy (kcal/mol/Å)  Fz (kcal/mol/Å)
C1    1.169   4.060   0.683   0.9              1.8              0.7
C2    0.613   3.060   0.307   -1.2             -2.3             -0.7
C3    -0.056  1.830   -0.116  0.1              0.7              0.7
C4    0.026   0.746   0.961   -0.6             0.4              -0.2
C5    -0.792  -0.507  0.655   0.6              -0.8             -2.7
N6    -2.183  -0.172  0.560   29.8             -50.9            -83.0
O7    -0.597  -1.445  1.714   -0.8             0.3              0.1
C8    -0.382  -1.173  -0.649  1.1              -0.3             0.5
O9    0.962   -1.583  -0.515  -0.6             0.1              -0.3
C10   1.405   -2.310  -1.640  -0.5             0.2              -0.3
H11   1.655   4.946   1.007   0.0              0.0              0.0
H12   -1.100  2.043   -0.344  0.1              -0.1             -0.1
H13   0.410   1.480   -1.037  0.2              -0.1             -0.4
H14   1.065   0.454   1.107   0.0              -0.1             0.1
H15   -0.334  1.143   1.912   0.0              0.1              0.0
H16   -2.453  0.258   1.341   -30.9            51.0             87.4
H17   -2.730  -1.021  0.488   1.0              0.2              -2.0
H18   0.281   -1.822  1.592   0.3              -0.1             0.0
H19   -1.030  -2.041  -0.818  0.0              0.0              0.1
H20   -0.499  -0.485  -1.490  0.0              0.1              -0.2
H21   2.441   -2.582  -1.463  0.3              -0.1             0.1
H22   0.810   -3.216  -1.779  0.1              0.1              0.0
H23   1.341   -1.703  -2.547  0.1              -0.2             0.2

## CC(N)(N)O

atom  x (Å)   y (Å)   z (Å)   Fx (kcal/mol/Å)  Fy (kcal/mol/Å)  Fz (kcal/mol/Å)
C1    -1.044  -0.848  0.218   -0.2             0.7              -0.5
C2    0.190   0.019   0.045   -2.3             -2.3             0.5
N3    0.610   -0.019  -1.334  0.4              0.0              0.4
N4    0.015   1.423   0.364   0.5              -0.1             -0.2
O5    1.142   -0.499  0.963   -86.4            -79.0            -9.7
H6    -1.836  -0.496  -0.438  -0.1             -0.1             0.0
H7    -0.814  -1.884  -0.026  0.1              -0.2             -0.1
H8    -1.377  -0.808  1.252   0.0              0.1              0.0
H9    0.841   -0.968  -1.595  -0.1             -0.1             0.0
H10   1.440   0.548   -1.448  0.0              0.2              -0.1
H11   -0.607  1.851   -0.309  0.3              -0.1             0.0
H12   -0.396  1.517   1.283   -0.2             -0.1             0.3
H13   1.782   0.109   1.021   88.0             81.1             9.3

## C=C[C@H](NC(C)=O)O/C=C\SC

atom  x (Å)   y (Å)   z (Å)   Fx (kcal/mol/Å)  Fy (kcal/mol/Å)  Fz (kcal/mol/Å)
C1    1.250   2.950   -1.255  8.1              79.1             -36.8
C2    0.722   1.959   -1.968  0.3              5.8              -3.6
C3    0.512   0.566   -1.459  -0.2             -0.9             0.8
N4    -0.886  0.226   -1.526  0.1              0.9              0.4
C5    -1.324  -1.030  -1.845  -0.2             -0.8             -0.4
C6    -2.805  -1.253  -1.678  0.3              0.1              0.2
O7    -0.573  -1.907  -2.230  0.1              0.0              0.1
O8    1.005   0.491   -0.135  0.2              0.7              0.1
C9    1.039   -0.771  0.384   0.0              -0.9             1.0
C10   1.098   -0.949  1.705   0.1              0.4              -0.7
S11   1.110   0.383   2.838   0.0              -0.2             -0.1
C12   0.860   -0.546  4.361   -0.5             0.3              0.0
H13   1.579   2.793   -0.240  1.2              4.2              0.3
H14   1.384   4.131   -1.771  -10.0            -88.7            38.8
H15   0.393   2.117   -2.988  0.0              -0.4             0.4
H16   1.027   -0.165  -2.086  0.1              0.2              0.0
H17   -1.537  0.878   -1.123  0.0              0.1              -0.1
H18   -3.372  -0.325  -1.680  -0.2             0.0              0.0
H19   -2.968  -1.763  -0.729  0.0              0.2              -0.2
H20   -3.152  -1.902  -2.476  0.0              0.0              0.0
H21   1.040   -1.592  -0.321  0.0              0.2              0.1
H22   1.188   -1.950  2.100   0.1              0.0              0.0
H23   0.883   0.175   5.174   0.0              0.0              0.1
H24   -0.105  -1.047  4.357   0.2              0.0              0.0
H25   1.658   -1.269  4.507   0.3              -0.2             0.1

## O=[N+]([O-])c1ccc(/C=C/C(F)(F)F)cc1

atom  x (Å)   y (Å)   z (Å)   Fx (kcal/mol/Å)  Fy (kcal/mol/Å)  Fz (kcal/mol/Å)
O1    0.747   -1.009  -4.521  0.0              0.0              0.0
N2    1.323   -1.471  -3.548  0.4              -0.6             -0.3
O3    2.232   -2.286  -3.594  -0.6             0.6              0.3
C4    0.888   -1.012  -2.222  0.4              -0.3             0.3
C5    -0.148  -0.092  -2.139  -0.1             0.1              -0.1
C6    -0.553  0.340   -0.888  0.8              -0.8             -0.3
C7    0.071   -0.138  0.270   -0.6             0.8              0.6
C8    -0.313  0.303   1.616   0.7              -0.8             0.9
C9    -1.120  1.328   1.895   36.2             -49.8            61.1
C10   -1.461  1.718   3.293   1.6              -1.3             1.1
F11   -1.103  2.985   3.538   0.0              0.3              -0.3
F12   -2.781  1.642   3.504   -0.6             0.1              -0.2
F13   -0.866  0.952   4.209   0.0              -0.2             0.2
C14   1.102   -1.071  0.146   0.4              -0.4             0.6
C15   1.523   -1.515  -1.099  0.1              0.1              -0.6
H16   -0.618  0.263   -3.042  0.0              0.1              0.1
H17   -1.368  1.044   -0.818  -0.7             0.7              0.3
H18   0.117   -0.253  2.438   0.4              -0.4             0.2
H19   -1.541  1.900   1.200   -38.0            51.7             -63.7
H20   1.585   -1.449  1.037   -0.1             0.0              -0.2
H21   2.322   -2.230  -1.211  -0.3             0.1              0.1

## C=C(/C=C/CCl)OC(C)=O

atom  x (Å)   y (Å)   z (Å)   Fx (kcal/mol/Å)  Fy (kcal/mol/Å)  Fz (kcal/mol/Å)
C1    1.477   -0.808  -1.774  -0.6             0.2              0.8
C2    0.557   -0.401  -0.894  1.2              -0.9             0.3
C3    -0.575  0.437   -1.259  1.3              -2.2             5.1
C4    -1.521  0.858   -0.415  1.3              -20.2            83.4
C5    -2.669  1.690   -0.858  0.1              -0.1             5.5
Cl6   -2.658  3.281   -0.022  -0.1             -0.1             -0.4
O7    0.533   -0.771  0.443   1.0              -0.5             -0.5
C8    1.681   -0.878  1.174   0.1              -0.2             0.1
C9    1.335   -1.245  2.585   -0.2             0.3              -0.1
O10   2.783   -0.695  0.745   0.0              0.2              -0.1
H11   1.378   -0.484  -2.798  0.0              0.0              -0.4
H12   2.313   -1.426  -1.499  0.0              0.2              0.0
H13   -0.624  0.710   -2.308  -0.8             0.6              0.9
H14   -1.468  0.541   0.842   -3.9             23.6             -93.9
H15   -2.632  1.893   -1.923  0.7              -0.3             -0.5
H16   -3.623  1.235   -0.606  -0.1             -0.2             0.0
H17   2.247   -1.385  3.153   -0.2             0.0              -0.1
H18   0.736   -0.452  3.029   0.2              -0.1             -0.1
H19   0.738   -2.154  2.593   0.1              -0.1             0.0